## Computed conformers of C=C(/C=C/c1ccc(C#N)cc1)CCO (isolated molecules, atoms numbered as in the SMILES, hydrogens last, ±0.1 kcal/mol)

conformer,shape,energy above the lowest (kcal/mol)
1,C1-C2-C3-C4 -179°; C3-C4-C5-C6 -9°; C1-C2-C13-C14 -98°; C2-C13-C14-O15 64°; C13-C14-O15-H28 -55°,0.00
2,C1-C2-C3-C4 178°; C3-C4-C5-C6 -176°; C1-C2-C13-C14 101°; C2-C13-C14-O15 175°; C13-C14-O15-H28 178°,1.07
3,C1-C2-C3-C4 177°; C3-C4-C5-C6 -3°; C1-C2-C13-C14 13°; C2-C13-C14-O15 67°; C13-C14-O15-H28 -53°,1.14
4,C1-C2-C3-C4 -179°; C3-C4-C5-C6 171°; C1-C2-C13-C14 -101°; C2-C13-C14-O15 -172°; C13-C14-O15-H28 -65°,1.18
5,C1-C2-C3-C4 180°; C3-C4-C5-C6 9°; C1-C2-C13-C14 2°; C2-C13-C14-O15 -69°; C13-C14-O15-H28 -174°,1.87